Conformers (calculated, gas phase, atoms numbered as in the SMILES, hydrogens last, ±0.1 kcal/mol):

C#C/C=C/OCN:

{"conformer": "1", "shape": "C3-C4-O5-C6 0°; C4-O5-C6-N7 180°; O5-C6-N7-H13 61°", "relative_energy_kcal_per_mol": 0.00}
{"conformer": "2", "shape": "C3-C4-O5-C6 2°; C4-O5-C6-N7 76°; O5-C6-N7-H13 60°", "relative_energy_kcal_per_mol": 0.41}
{"conformer": "3", "shape": "C3-C4-O5-C6 -163°; C4-O5-C6-N7 77°; O5-C6-N7-H13 57°", "relative_energy_kcal_per_mol": 1.06}
{"conformer": "4", "shape": "C3-C4-O5-C6 176°; C4-O5-C6-N7 178°; O5-C6-N7-H13 61°", "relative_energy_kcal_per_mol": 1.54}
{"conformer": "5", "shape": "C3-C4-O5-C6 -175°; C4-O5-C6-N7 -63°; O5-C6-N7-H13 -81°", "relative_energy_kcal_per_mol": 3.35}

C#C/C=C\OCN:

{"conformer": "1", "shape": "C3-C4-O5-C6 2°; C4-O5-C6-N7 75°; O5-C6-N7-H13 -71°", "relative_energy_kcal_per_mol": 0.00}
{"conformer": "2", "shape": "C3-C4-O5-C6 -164°; C4-O5-C6-N7 77°; O5-C6-N7-H13 -65°", "relative_energy_kcal_per_mol": 1.20}
{"conformer": "3", "shape": "C3-C4-O5-C6 0°; C4-O5-C6-N7 -180°; O5-C6-N7-H13 -60°", "relative_energy_kcal_per_mol": 1.46}
{"conformer": "4", "shape": "C3-C4-O5-C6 172°; C4-O5-C6-N7 173°; O5-C6-N7-H13 -60°", "relative_energy_kcal_per_mol": 1.55}

C#C/C=C/OCNC(C)=O:

{"conformer": "1", "shape": "C3-C4-O5-C6 -3°; C4-O5-C6-N7 -75°; O5-C6-N7-C8 119°; C6-N7-C8-C9 -179°", "relative_energy_kcal_per_mol": 0.00}
{"conformer": "2", "shape": "C3-C4-O5-C6 -2°; C4-O5-C6-N7 -74°; O5-C6-N7-C8 -89°; C6-N7-C8-C9 170°", "relative_energy_kcal_per_mol": 1.28}
{"conformer": "3", "shape": "C3-C4-O5-C6 1°; C4-O5-C6-N7 179°; O5-C6-N7-C8 76°; C6-N7-C8-C9 14°", "relative_energy_kcal_per_mol": 2.18}
{"conformer": "4", "shape": "C3-C4-O5-C6 1°; C4-O5-C6-N7 75°; O5-C6-N7-C8 73°; C6-N7-C8-C9 13°", "relative_energy_kcal_per_mol": 2.63}
{"conformer": "5", "shape": "C3-C4-O5-C6 -166°; C4-O5-C6-N7 71°; O5-C6-N7-C8 71°; C6-N7-C8-C9 12°", "relative_energy_kcal_per_mol": 3.17}

C#C/C=C/OCO:

{"conformer": "1", "shape": "C3-C4-O5-C6 -9°; C4-O5-C6-O7 71°; O5-C6-O7-H13 65°", "relative_energy_kcal_per_mol": 0.00}
{"conformer": "2", "shape": "C3-C4-O5-C6 -178°; C4-O5-C6-O7 67°; O5-C6-O7-H13 65°", "relative_energy_kcal_per_mol": 0.25}
{"conformer": "3", "shape": "C3-C4-O5-C6 -3°; C4-O5-C6-O7 -76°; O5-C6-O7-H13 68°", "relative_energy_kcal_per_mol": 1.24}
{"conformer": "4", "shape": "C3-C4-O5-C6 2°; C4-O5-C6-O7 -180°; O5-C6-O7-H13 -66°", "relative_energy_kcal_per_mol": 1.42}
{"conformer": "5", "shape": "C3-C4-O5-C6 -160°; C4-O5-C6-O7 80°; O5-C6-O7-H13 -73°", "relative_energy_kcal_per_mol": 1.87}

C#C/C=C/OCOc1ccccc1:

{"conformer": "1", "shape": "C3-C4-O5-C6 -8°; C4-O5-C6-O7 70°; O5-C6-O7-C8 73°; C6-O7-C8-C9 170°", "relative_energy_kcal_per_mol": 0.00}
{"conformer": "2", "shape": "C3-C4-O5-C6 -175°; C4-O5-C6-O7 66°; O5-C6-O7-C8 74°; C6-O7-C8-C9 168°", "relative_energy_kcal_per_mol": 0.37}
{"conformer": "3", "shape": "C3-C4-O5-C6 0°; C4-O5-C6-O7 178°; O5-C6-O7-C8 78°; C6-O7-C8-C9 -12°", "relative_energy_kcal_per_mol": 1.69}
{"conformer": "4", "shape": "C3-C4-O5-C6 -9°; C4-O5-C6-O7 74°; O5-C6-O7-C8 -177°; C6-O7-C8-C9 175°", "relative_energy_kcal_per_mol": 2.40}
{"conformer": "5", "shape": "C3-C4-O5-C6 172°; C4-O5-C6-O7 -88°; O5-C6-O7-C8 76°; C6-O7-C8-C9 -109°", "relative_energy_kcal_per_mol": 2.54}

C#C/C=C\OCOc1ccccc1:

{"conformer": "1", "shape": "C3-C4-O5-C6 -173°; C4-O5-C6-O7 65°; O5-C6-O7-C8 74°; C6-O7-C8-C9 -16°", "relative_energy_kcal_per_mol": 0.00}
{"conformer": "2", "shape": "C3-C4-O5-C6 -176°; C4-O5-C6-O7 65°; O5-C6-O7-C8 75°; C6-O7-C8-C9 165°", "relative_energy_kcal_per_mol": 0.00}
{"conformer": "3", "shape": "C3-C4-O5-C6 6°; C4-O5-C6-O7 70°; O5-C6-O7-C8 73°; C6-O7-C8-C9 170°", "relative_energy_kcal_per_mol": 1.91}
{"conformer": "4", "shape": "C3-C4-O5-C6 0°; C4-O5-C6-O7 177°; O5-C6-O7-C8 79°; C6-O7-C8-C9 -13°", "relative_energy_kcal_per_mol": 2.55}
{"conformer": "5", "shape": "C3-C4-O5-C6 0°; C4-O5-C6-O7 75°; O5-C6-O7-C8 -170°; C6-O7-C8-C9 171°", "relative_energy_kcal_per_mol": 2.72}